Calculated bonds broken and formed (gas phase, 298.15 K, bond dissociation enthalpies in kJ/mol, ±2 kJ/mol)

CN=CCC(=O)O + OO (hydrogen peroxide) -> O=C(O)CC=NO + CO (methanol): ΔH -123.1 kJ/mol
  broken: N-C in CN=CCC(=O)O 315.6, O-O in OO (hydrogen peroxide) 209.5
  formed: N-O in O=C(O)CC=NO 264.1, C-O in CO (methanol) 384.1

COC(=O)c1cccc(C(=O)O)c1C#N + N (ammonia) -> CN (methylamine) + N#Cc1c(C(=O)O)cccc1C(=O)O: ΔH 9.3 kJ/mol
  broken: C-O in COC(=O)c1cccc(C(=O)O)c1C#N 370.9, N-H in N (ammonia) 448.6
  formed: C-N in CN (methylamine) 352.4, O-H in N#Cc1c(C(=O)O)cccc1C(=O)O 457.8